## Reaction enthalpies from bond strengths, calculated (isolated molecules, 298.15 K, bond dissociation enthalpies in kJ/mol, ±2 kJ/mol)

C#CC(CS)C(=O)NCC(N)=O + water (O) -> C#CC(CS)C(=O)NCC(=O)O + ammonia (N): ΔH 16.8 kJ/mol
  broken: C-N in C#CC(CS)C(=O)NCC(N)=O 424.5, O-H in water (O) 496.4
  formed: C-O in C#CC(CS)C(=O)NCC(=O)O 455.5, N-H in ammonia (N) 448.6